Relaxed molecules, calculated positions (Å). Atoms in the order of the SMILES, hydrogens last

**O=C(O)[C@H]1CO[C@H](O[N+](=O)[O-])C1**

19
O=C(O)[C@H]1CO[C@H](O[N+](=O)[O-])C1
O 0.419 -2.220 1.779
C 0.529 -1.045 2.005
O 1.339 -0.559 2.966
C -0.190 0.071 1.284
C 0.797 0.932 0.494
O 0.970 0.209 -0.724
C -0.276 -0.275 -1.095
O -1.003 0.717 -1.851
N -0.497 0.911 -3.161
O 0.301 0.116 -3.578
O -0.973 1.872 -3.694
C -1.104 -0.466 0.181
H 1.771 -1.321 3.373
H -0.718 0.664 2.029
H 1.770 1.042 0.959
H 0.368 1.915 0.294
H -0.135 -1.155 -1.710
H -2.025 0.106 0.112
H -1.340 -1.514 0.338

**C=CCC1=C[C@H]1c1ccc(C)cc1**

27
C=CCC1=C[C@H]1c1ccc(C)cc1
C -3.387 -3.212 -0.173
C -2.112 -3.474 -0.451
C -0.953 -2.797 0.215
C -0.102 -2.061 -0.747
C 0.150 -1.620 -1.937
C 1.103 -1.166 -0.860
C 1.068 0.225 -0.327
C 2.218 0.793 0.217
C 2.206 2.086 0.731
C 1.044 2.853 0.717
C 1.031 4.259 1.246
C -0.108 2.282 0.174
C -0.099 0.992 -0.340
H -4.191 -3.723 -0.680
H -3.657 -2.477 0.575
H -1.867 -4.209 -1.209
H -1.306 -2.098 0.976
H -0.328 -3.529 0.733
H -0.106 -1.529 -2.977
H 2.093 -1.619 -0.817
H 3.133 0.215 0.240
H 3.112 2.502 1.150
H 0.115 4.465 1.795
H 1.099 4.984 0.434
H 1.873 4.432 1.915
H -1.026 2.856 0.155
H -1.007 0.573 -0.756

**CC(=O)[C@](N)(C#N)CBr**

16
CC(=O)[C@](N)(C#N)CBr
C 0.590 -0.910 -1.647
C 0.226 0.398 -1.003
O 0.077 1.423 -1.616
C 0.042 0.419 0.550
N -0.429 1.684 1.063
C 1.368 0.128 1.131
N 2.415 -0.140 1.543
C -0.886 -0.707 1.011
Br -2.629 -0.545 0.175
H 1.378 -1.414 -1.089
H 0.913 -0.725 -2.667
H -0.287 -1.556 -1.661
H -1.369 1.835 0.712
H 0.134 2.431 0.673
H -1.041 -0.635 2.082
H -0.502 -1.684 0.743